Bonds broken and formed, calculated (gas phase, 298.15 K, bond dissociation enthalpies in kcal/mol, ±0.6 kcal/mol)

Sc1cncc(C2CC2)c1 + C (methane) -> CC1CC1 (methylcyclopropane) + Sc1cccnc1 (3-mercaptopyridine); broken C-C in Sc1cncc(C2CC2)c1 113.5, C-H in C (methane) 104.7; formed C-C in CC1CC1 (methylcyclopropane) 98.5, C-H in Sc1cccnc1 (3-mercaptopyridine) 113.1; ΔH 218.2 - 211.6 = 6.6 kcal/mol

CC(C)(C)c1cc(C2CC2)on1 + BrBr (bromine) -> BrC1CC1 (bromocyclopropane) + CC(C)(C)c1cc(Br)on1; broken C-C in CC(C)(C)c1cc(C2CC2)on1 120.2, Br-Br in BrBr (bromine) 46.0; formed C-Br in BrC1CC1 (bromocyclopropane) 77.5, C-Br in CC(C)(C)c1cc(Br)on1 84.3; ΔH 166.2 - 161.8 = 4.4 kcal/mol